**Proton affinities, calculated (isolated molecules, 298.15 K, ±0.5 kcal/mol)**

**NC(O)CC=O**

{"ion_formed": "[NH3+]C(O)CC=O", "atom": "N", "proton_affinity_kcal_per_mol": 216.0}

**CC(=O)CCC(N)=O**

{"ion_formed": "CC(=O)CCC(N)=[OH+]", "atom": "O", "proton_affinity_kcal_per_mol": 221.3}

**CC(=O)Oc1ncc[nH]1**

{"ion_formed": "CC(=O)Oc1[nH]cc[nH+]1", "atom": "N", "proton_affinity_kcal_per_mol": 227.5}

**COCNC(=O)C(N)CN**

{"ion_formed": "COCNC(=O)C(N)C[NH3+]", "atom": "N", "proton_affinity_kcal_per_mol": 228.1}
{"ion_formed": "COCNC(=[OH+])C(N)CN", "atom": "O", "proton_affinity_kcal_per_mol": 227.4}
{"ion_formed": "COCNC(=O)C([NH3+])CN", "atom": "N", "proton_affinity_kcal_per_mol": 226.4}

**CN(C)CCO**

{"ion_formed": "C[NH+](C)CCO", "atom": "N", "proton_affinity_kcal_per_mol": 231.1}

**C=CC(OC=CCC#N)[N+](=O)[O-]**

{"ion_formed": "C=CC(OC=CCC#[NH+])[N+](=O)[O-]", "atom": "N", "proton_affinity_kcal_per_mol": 196.2}
{"ion_formed": "C=CC([OH+]C=CCC#N)[N+](=O)[O-]", "atom": "O", "proton_affinity_kcal_per_mol": 177.9}

**NCc1ccncn1**

{"ion_formed": "NCc1ccnc[nH+]1", "atom": "N", "proton_affinity_kcal_per_mol": 224.7}
{"ion_formed": "[NH3+]Cc1ccncn1", "atom": "N", "proton_affinity_kcal_per_mol": 221.0}
{"ion_formed": "NCc1cc[nH+]cn1", "atom": "N", "proton_affinity_kcal_per_mol": 219.9}

**Cc1ccc(C=CCCO)cc1**

{"ion_formed": "Cc1ccc(C=CCC[OH2+])cc1", "atom": "O", "proton_affinity_kcal_per_mol": 198.0}

**NCCC(N)CO**

{"ion_formed": "NCCC([NH3+])CO", "atom": "N", "proton_affinity_kcal_per_mol": 236.8}
{"ion_formed": "NC(CO)CC[NH3+]", "atom": "N", "proton_affinity_kcal_per_mol": 235.3}

**ClCC1CS1**

{"ion_formed": "ClCC1C[SH+]1", "atom": "S", "proton_affinity_kcal_per_mol": 194.2}

**NCc1cccc(NC(=O)CO)c1**

{"ion_formed": "[NH3+]Cc1cccc(NC(=O)CO)c1", "atom": "N", "proton_affinity_kcal_per_mol": 225.5}
{"ion_formed": "NCc1cccc(NC(=[OH+])CO)c1", "atom": "O", "proton_affinity_kcal_per_mol": 217.8}